## Bond dissociation enthalpy by substituent, calculated (gas phase, 298.15 K, from a machine-learned potential, ±0.02 eV)

substituent: molecule | product | bond dissociation enthalpy (eV)
ethynyl: C#CCC(=O)Nc1cccc(-c2ccccc2)c1 | C#C[CH2] + O=[C]Nc1cccc(-c2ccccc2)c1 | 3.343
methoxy: COCC(=O)Nc1cccc(-c2ccccc2)c1 | [CH2]OC + O=[C]Nc1cccc(-c2ccccc2)c1 | 3.709
bromo: O=C(CBr)Nc1cccc(-c2ccccc2)c1 | O=[C]Nc1cccc(-c2ccccc2)c1 + [CH2]Br | 3.741
methyl: CCC(=O)Nc1cccc(-c2ccccc2)c1 | [CH2]C + O=[C]Nc1cccc(-c2ccccc2)c1 | 3.770
ethyl: CCCC(=O)Nc1cccc(-c2ccccc2)c1 | [CH2]CC + O=[C]Nc1cccc(-c2ccccc2)c1 | 3.802

4-nitrophenyl: C#CCC(=N)OCc1ccc([N+](=O)[O-])cc1 | C#CCC(=N)O[CH]c1ccc([N+](=O)[O-])cc1 + [H] | 3.880
carbamoyl: C#CCC(=N)OCC(N)=O | C#CCC(=N)O[CH]C(N)=O + [H] | 4.017
H: C#CCC(=N)OC | C#CCC(=N)O[CH2] + [H] | 4.308
nitro: C#CCC(=N)OC[N+](=O)[O-] | C#CCC(=N)O[CH][N+](=O)[O-] + [H] | 4.327
hydroxymethyl: C#CCC(=N)OCCO | C#CCC(=N)O[CH]CO + [H] | 4.329